Conformers of O=S(=O)(Nc1ccccc1)[C@@H]1CC[C@H]2CCCCC[C@H]2C1, calculated (isolated molecules, atoms numbered as in the SMILES, hydrogens last, machine-learned potential, ±0.4 kJ/mol):

conformer: shape, energy above the lowest (kJ/mol)
- 1: O1-S2-N4-C5 -66°; S2-N4-C5-C6 -135°; O1-S2-C11-C12 -62°; S2 on C11 equatorial; C15 on C14 equatorial; C19 on C20 axial, 0.00
- 2: O1-S2-N4-C5 -53°; S2-N4-C5-C6 53°; O1-S2-C11-C12 170°; S2 on C11 equatorial; C15 on C14 equatorial; C19 on C20 axial, 5.51
- 3: O1-S2-N4-C5 177°; S2-N4-C5-C6 -49°; O1-S2-C11-C12 -61°; S2 on C11 equatorial; C15 on C14 equatorial; C19 on C20 axial, 7.02
- 4: O1-S2-N4-C5 -177°; S2-N4-C5-C6 48°; O1-S2-C11-C12 -173°; S2 on C11 axial; C15 on C14 axial; C19 on C20 equatorial, 15.34